Bond strengths, computed (gas phase, 298.15 K, ±2 kJ/mol)

**CSc1cccc(OCOC(C)=O)c1**

| bond | radicals formed | bond dissociation enthalpy (kJ/mol) |
| --- | --- | --- |
| C-S | methyl radical ([CH3]) + CC(=O)OCOc1cccc([S])c1 | 281.9 |
| C-S | C[S] + CC(=O)OCOc1c[c]ccc1 | 361.9 |
| C-O | CSc1c[c]ccc1 + CC(=O)OC[O] | 417.4 |
| C-O | CSc1cccc([O])c1 + [CH2]OC(C)=O | 286.4 |
| C-O | [CH2]Oc1cccc(SC)c1 + CC([O])=O | 375.2 |
| C-O | CSc1cccc(OC[O])c1 + acetyl radical (C[C]=O) | 406.7 |
| C-C | CSc1cccc(OCO[C]=O)c1 + methyl radical ([CH3]) | 396.9 |
| C-H | [CH2]Sc1cccc(OCOC(C)=O)c1 + hydrogen atom ([H]) | 393.9 |
| C-H | CSc1[c]ccc(OCOC(C)=O)c1 + hydrogen atom ([H]) | 473.9 |
| C-H | CSc1c[c]cc(OCOC(C)=O)c1 + hydrogen atom ([H]) | 470.7 |
| C-H | CSc1cc[c]c(OCOC(C)=O)c1 + hydrogen atom ([H]) | 476.0 |
| C-H | CSc1cccc(O[CH]OC(C)=O)c1 + hydrogen atom ([H]) | 414.8 |
| C-H | [CH2]C(=O)OCOc1cccc(SC)c1 + hydrogen atom ([H]) | 412.7 |
| C-H | CSc1[c]c(OCOC(C)=O)ccc1 + hydrogen atom ([H]) | 476.2 |

**NC(=O)CCCF**

| bond | radicals formed | bond dissociation enthalpy (kJ/mol) |
| --- | --- | --- |
| C-N | amino radical ([NH2]) + O=[C]CCCF | 415.6 |
| C-C | N[C]=O + [CH2]CCF | 370.2 |
| C-C | [CH2]C(N)=O + [CH2]CF | 369.4 |
| C-C | [CH2]CC(N)=O + [CH2]F | 389.8 |
| C-F | [CH2]CCC(N)=O + fluorine atom ([F]) | 478.4 |
| N-H | [NH]C(=O)CCCF + hydrogen atom ([H]) | 470.6 |
| C-H | NC(=O)[CH]CCF + hydrogen atom ([H]) | 398.3 |
| C-H | NC(=O)C[CH]CF + hydrogen atom ([H]) | 417.0 |
| C-H | NC(=O)CC[CH]F + hydrogen atom ([H]) | 418.9 |

**C#CC(=C=O)Cc1ccc([N+](=O)[O-])cc1**

| bond | radicals formed | bond dissociation enthalpy (kJ/mol) |
| --- | --- | --- |
| C-C | [C]#C + O=C=[C]Cc1ccc([N+](=O)[O-])cc1 | 531.8 |
| C-C | C#C[C]=C=O + [CH2]c1ccc([N+](=O)[O-])cc1 | 288.2 |
| C-C | C#CC([CH2])=C=O + O=[N+]([O-])c1cc[c]cc1 | 393.0 |
| C-H | [C]#CC(=C=O)Cc1ccc([N+](=O)[O-])cc1 + hydrogen atom ([H]) | 512.9 |
| C-H | C#CC(=C=O)[CH]c1ccc([N+](=O)[O-])cc1 + hydrogen atom ([H]) | 342.9 |
| C-H | C#CC(=C=O)Cc1[c]cc([N+](=O)[O-])cc1 + hydrogen atom ([H]) | 474.5 |
| C-H | C#CC(=C=O)Cc1c[c]c([N+](=O)[O-])cc1 + hydrogen atom ([H]) | 483.3 |
| C-N | C#CC(=C=O)Cc1cc[c]cc1 + O=[N+][O-] | 307.1 |

**CC(C)(C)[SiH2]OCc1ccncc1**

| bond | radicals formed | bond dissociation enthalpy (kJ/mol) |
| --- | --- | --- |
| C-C | methyl radical ([CH3]) + C[C](C)[SiH2]OCc1ccncc1 | 341.4 |
| C-Si | tert-butyl radical (C[C](C)C) + [SiH2]OCc1ccncc1 | 351.1 |
| O-Si | CC(C)(C)[SiH2] + [O]Cc1ccncc1 | 484.8 |
| C-O | CC(C)(C)[SiH2][O] + [CH2]c1ccncc1 | 350.5 |
| C-C | [CH2]O[SiH2]C(C)(C)C + [c]1ccncc1 | 416.6 |
| C-H | [CH2]C(C)(C)[SiH2]OCc1ccncc1 + hydrogen atom ([H]) | 412.5 |
| Si-H | CC(C)(C)[SiH]OCc1ccncc1 + hydrogen atom ([H]) | 391.4 |
| C-H | CC(C)(C)[SiH2]O[CH]c1ccncc1 + hydrogen atom ([H]) | 346.4 |
| C-H | CC(C)(C)[SiH2]OCc1[c]cncc1 + hydrogen atom ([H]) | 473.2 |
| C-H | CC(C)(C)[SiH2]OCc1c[c]ncc1 + hydrogen atom ([H]) | 448.5 |

**N#Cc1cc(C#N)[nH]n1**

| bond | radicals formed | bond dissociation enthalpy (kJ/mol) |
| --- | --- | --- |
| C-C | [C]#N + N#Cc1c[c]n[nH]1 | 565.3 |
| C-C | N#Cc1c[c][nH]n1 + [C]#N | 570.2 |
| C-H | N#Cc1[c]c(C#N)[nH]n1 + hydrogen atom ([H]) | 516.1 |
| N-H | N#CC1=CC(C#N)=N[N]1 + hydrogen atom ([H]) | 456.5 |

**C#CCNC(=O)C(CC1CC1)C1CC1**

| bond | radicals formed | bond dissociation enthalpy (kJ/mol) |
| --- | --- | --- |
| C-C | [C]#C + [CH2]NC(=O)C(CC1CC1)C1CC1 | 487.7 |
| C-N | C#C[CH2] + [NH]C(=O)C(CC1CC1)C1CC1 | 349.2 |
| C-N | C#CC[NH] + O=[C]C(CC1CC1)C1CC1 | 409.6 |
| C-C | C#CCN[C]=O + [CH](CC1CC1)C1CC1 | 362.1 |
| C-C | C#CCNC(=O)[CH]C1CC1 + [CH2]C1CC1 | 336.9 |
| C-C | C#CCNC(=O)C([CH2])C1CC1 + [CH]1CC1 | 416.3 |
| C-C | C#CCNC(=O)[CH]CC1CC1 + [CH]1CC1 | 390.3 |
| C-H | [C]#CCNC(=O)C(CC1CC1)C1CC1 + hydrogen atom ([H]) | 559.2 |
| C-H | C#C[CH]NC(=O)C(CC1CC1)C1CC1 + hydrogen atom ([H]) | 343.8 |
| N-H | C#CC[N]C(=O)C(CC1CC1)C1CC1 + hydrogen atom ([H]) | 453.6 |
| C-H | C#CCNC(=O)[C](CC1CC1)C1CC1 + hydrogen atom ([H]) | 387.1 |
| C-H | C#CCNC(=O)C([CH]C1CC1)C1CC1 + hydrogen atom ([H]) | 412.2 |
| C-H | C#CCNC(=O)C(C[C]1CC1)C1CC1 + hydrogen atom ([H]) | 443.2 |
| C-H | C#CCNC(=O)C(CC1[CH]C1)C1CC1 + hydrogen atom ([H]) | 454.7 |
| C-H | C#CCNC(=O)C(CC1CC1)[C]1CC1 + hydrogen atom ([H]) | 443.5 |
| C-H | C#CCNC(=O)C(CC1CC1)C1[CH]C1 + hydrogen atom ([H]) | 456.3 |

**C=CC=Nc1ccc([N+](=O)[O-])cc1**

| bond | radicals formed | bond dissociation enthalpy (kJ/mol) |
| --- | --- | --- |
| C-C | vinyl radical ([CH]=C) + [CH]=Nc1ccc([N+](=O)[O-])cc1 | 443.6 |
| C-N | C=CC=[N] + O=[N+]([O-])c1cc[c]cc1 | 391.8 |
| C-H | [CH]=CC=Nc1ccc([N+](=O)[O-])cc1 + hydrogen atom ([H]) | 471.8 |
| C-H | C=[C]C=Nc1ccc([N+](=O)[O-])cc1 + hydrogen atom ([H]) | 437.7 |
| C-H | C=C[C]=Nc1ccc([N+](=O)[O-])cc1 + hydrogen atom ([H]) | 413.1 |
| C-H | C=CC=Nc1[c]cc([N+](=O)[O-])cc1 + hydrogen atom ([H]) | 485.0 |
| C-H | C=CC=Nc1c[c]c([N+](=O)[O-])cc1 + hydrogen atom ([H]) | 487.2 |
| C-N | C=CC=Nc1cc[c]cc1 + O=[N+][O-] | 312.0 |